# Bond strengths (computed, gas phase, 298.15 K, some bonds left out, from a machine-learned potential, ±2 kJ/mol)

## FCC#C[SiH3]

| bond | radicals formed | bond dissociation enthalpy (kJ/mol) |
| --- | --- | --- |
| C-H | F[CH]C#C[SiH3] + [H] | 368 |
| Si-H | FCC#C[SiH2] + [H] | 380 |
| C-F | [F] + [CH2]C#C[SiH3] | 403 |
| C-C | [CH2]F + [C]#C[SiH3] | 509 |
| C-Si | [C]#CCF + [SiH3] | 534 |

## N#CCCC(=O)C=CS

| bond | radicals formed | bond dissociation enthalpy (kJ/mol) |
| --- | --- | --- |
| C-C | [CH2]C#N + [CH2]C(=O)C=CS | 323 |
| S-H | N#CCCC(=O)C=C[S] + [H] | 342 |
| C-C | [CH2]CC#N + O=[C]C=CS | 363 |
| C-S | [CH]=CC(=O)CCC#N + [SH] | 375 |
| C-H | N#CC[CH]C(=O)C=CS + [H] | 390 |
| C-H | N#C[CH]CC(=O)C=CS + [H] | 391 |
| C-C | N#CCC[C]=O + [CH]=CS | 422 |
| C-H | N#CCCC(=O)C=[C]S + [H] | 446 |
| C-H | N#CCCC(=O)[C]=CS + [H] | 465 |
| C-C | [C]#N + [CH2]CC(=O)C=CS | 505 |

## CC(=O)CC1C=CC(C)C=C1

| bond | radicals formed | bond dissociation enthalpy (kJ/mol) |
| --- | --- | --- |
| C-C | [CH2]C(C)=O + CC1C=C[CH]C=C1 | 250 |
| C-C | CC(=O)CC1C=C[CH]C=C1 + [CH3] | 273 |
| C-H | C[C]1C=CC(CC(C)=O)C=C1 + [H] | 312 |
| C-H | CC(=O)C[C]1C=CC(C)C=C1 + [H] | 313 |
| C-C | [CH3] + CC1C=CC(C[C]=O)C=C1 | 353 |
| C-C | C[C]=O + [CH2]C1C=CC(C)C=C1 | 355 |
| C-H | CC(=O)[CH]C1C=CC(C)C=C1 + [H] | 387 |
| C-H | [CH2]C(=O)CC1C=CC(C)C=C1 + [H] | 403 |
| C-H | [CH2]C1C=CC(CC(C)=O)C=C1 + [H] | 428 |
| C-H | CC(=O)CC1[C]=CC(C)C=C1 + [H] | 458 |
| C-H | CC(=O)CC1C=[C]C(C)C=C1 + [H] | 459 |

## COC(=O)C1(C)CC(N)(OC)C(CO)CS1

| bond | radicals formed | bond dissociation enthalpy (kJ/mol) |
| --- | --- | --- |
| C-O | [CH3] + COC1(N)CC(C)(C([O])=O)SCC1CO | 338 |
| C-O | COC(=O)C1(C)CC(N)([O])C(CO)CS1 + [CH3] | 349 |
| C-C | CO[C]=O + COC1(N)C[C](C)SCC1CO | 352 |
| C-O | COC(=O)C1(C)C[C](N)C(CO)CS1 + C[O] | 352 |
| C-C | COC(=O)C1(C)CC(N)(OC)[CH]CS1 + [CH2]O | 360 |
| C-N | CO[C]1CC(C)(C(=O)OC)SCC1CO + [NH2] | 375 |
| C-H | COC(=O)C1(C)CC(N)(OC)C([CH]O)CS1 + [H] | 380 |
| C-O | [CH2]C1CSC(C)(C(=O)OC)CC1(N)OC + [OH] | 395 |
| C-H | [CH2]OC1(N)CC(C)(C(=O)OC)SCC1CO + [H] | 402 |
| C-H | COC(=O)C1(C)CC(N)(OC)C(CO)[CH]S1 + [H] | 404 |
| C-H | COC(=O)C1(C)CC(N)(OC)[C](CO)CS1 + [H] | 408 |
| C-O | C[O] + COC1(N)CC(C)([C]=O)SCC1CO | 419 |
| C-H | [CH2]OC(=O)C1(C)CC(N)(OC)C(CO)CS1 + [H] | 421 |
| C-H | COC(=O)C1(C)[CH]C(N)(OC)C(CO)CS1 + [H] | 422 |
| N-H | COC(=O)C1(C)CC([NH])(OC)C(CO)CS1 + [H] | 432 |
| O-H | COC(=O)C1(C)CC(N)(OC)C(C[O])CS1 + [H] | 437 |
| C-H | [CH2]C1(C(=O)OC)CC(N)(OC)C(CO)CS1 + [H] | 438 |

## CC(C=O)CCF

| bond | radicals formed | bond dissociation enthalpy (kJ/mol) |
| --- | --- | --- |
| C-C | C[CH]C=O + [CH2]CF | 334 |
| C-C | [CH3] + O=C[CH]CCF | 336 |
| C-C | C[CH]CCF + [CH]=O | 346 |
| C-H | C[C](C=O)CCF + [H] | 361 |
| C-H | CC([C]=O)CCF + [H] | 375 |
| C-C | [CH2]C(C)C=O + [CH2]F | 387 |
| C-H | CC(C=O)C[CH]F + [H] | 418 |
| C-H | CC([CH]CF)C=O + [H] | 420 |
| C-H | [CH2]C(C=O)CCF + [H] | 426 |
| C-F | [CH2]CC(C)C=O + [F] | 476 |

## C=CCC(=O)CC(O)[N+](=O)[O-]

| bond | radicals formed | bond dissociation enthalpy (kJ/mol) |
| --- | --- | --- |
| C-N | C=CCC(=O)C[CH]O + O=[N+][O-] | 247 |
| C-C | [CH2]C=C + O=[C]CC(O)[N+](=O)[O-] | 300 |
| C-C | [CH2]C(=O)CC=C + O=[N+]([O-])[CH]O | 311 |
| C-H | C=C[CH]C(=O)CC(O)[N+](=O)[O-] + [H] | 341 |
| C-C | C=CC[C]=O + [CH2]C(O)[N+](=O)[O-] | 357 |
| C-H | C=CCC(=O)C[C](O)[N+](=O)[O-] + [H] | 361 |
| C-C | [CH]=C + [CH2]C(=O)CC(O)[N+](=O)[O-] | 394 |
| C-H | C=CCC(=O)[CH]C(O)[N+](=O)[O-] + [H] | 396 |
| C-O | C=CCC(=O)C[CH][N+](=O)[O-] + [OH] | 404 |
| C-H | C=[C]CC(=O)CC(O)[N+](=O)[O-] + [H] | 455 |
| O-H | C=CCC(=O)CC([O])[N+](=O)[O-] + [H] | 456 |
| C-H | [CH]=CCC(=O)CC(O)[N+](=O)[O-] + [H] | 465 |

## CP(C)CO[SiH3]

| bond | radicals formed | bond dissociation enthalpy (kJ/mol) |
| --- | --- | --- |
| C-P | C[P]C + [CH2]O[SiH3] | 290 |
| C-P | [CH3] + C[P]CO[SiH3] | 318 |
| C-O | [CH2]P(C)C + [O][SiH3] | 375 |
| Si-H | CP(C)CO[SiH2] + [H] | 387 |
| C-H | CP(C)[CH]O[SiH3] + [H] | 389 |
| C-H | [CH2]P(C)CO[SiH3] + [H] | 413 |
| O-Si | CP(C)C[O] + [SiH3] | 438 |

## O=C(Nc1[nH]ncc1C=NC1CCC1)c1ccncc1

| bond | radicals formed | bond dissociation enthalpy (kJ/mol) |
| --- | --- | --- |
| C-H | O=C(Nc1[nH]ncc1C=N[C]1CCC1)c1ccncc1 + [H] | 342 |
| C-N | [N]=Cc1cn[nH]c1NC(=O)c1ccncc1 + [CH]1CCC1 | 351 |
| C-N | O=[C]c1ccncc1 + [NH]c1[nH]ncc1C=NC1CCC1 | 362 |
| N-H | O=C([N]c1[nH]ncc1C=NC1CCC1)c1ccncc1 + [H] | 402 |
| C-H | O=C(Nc1[nH]ncc1[C]=NC1CCC1)c1ccncc1 + [H] | 419 |
| C-H | O=C(Nc1[nH]ncc1C=NC1C[CH]C1)c1ccncc1 + [H] | 420 |
| C-H | O=C(Nc1[nH]ncc1C=NC1[CH]CC1)c1ccncc1 + [H] | 423 |
| C-C | O=[C]Nc1[nH]ncc1C=NC1CCC1 + [c]1ccncc1 | 434 |
| N-H | O=C(NC1=C(C=NC2CCC2)C=N[N]1)c1ccncc1 + [H] | 445 |
| C-H | O=C(Nc1[nH]ncc1C=NC1CCC1)c1c[c]ncc1 + [H] | 450 |
| C-H | O=C(Nc1[nH]ncc1C=NC1CCC1)c1[c]cncc1 + [H] | 470 |
| C-H | O=C(Nc1[nH]n[c]c1C=NC1CCC1)c1ccncc1 + [H] | 490 |
| C-C | O=C(Nc1[c]cn[nH]1)c1ccncc1 + [CH]=NC1CCC1 | 516 |
| C-N | [NH]C(=O)c1ccncc1 + [c]1[nH]ncc1C=NC1CCC1 | 530 |